Calculated electron affinities of radicals (isolated molecules, 298.15 K, ±2 kJ/mol):

radical	anion	electron affinity (kJ/mol)
CC(=O)[C]1COC(N)C1	CC(=O)[C-]1COC(N)C1	171
[CH2]C(=O)C1COC(N)C1	[CH2-]C(=O)C1COC(N)C1	225